**Calculated bond dissociation enthalpies of CSCOc1cccc(OC(C)=O)c1 (gas phase, 298.15 K, machine-learned potential, ±2 kJ/mol)**

| bond | radicals formed | bond dissociation enthalpy (kJ/mol) |
| --- | --- | --- |
| C-S | methyl radical, [CH3] + CC(=O)Oc1cccc(OC[S])c1 | 311 |
| C-S | C[S] + [CH2]Oc1cccc(OC(C)=O)c1 | 298 |
| C-O | [CH2]SC + CC(=O)Oc1cccc([O])c1 | 250 |
| C-O | CSC[O] + CC(=O)Oc1c[c]ccc1 | 419 |
| C-O | CSCOc1c[c]ccc1 + CC([O])=O | 419 |
| C-O | CSCOc1cccc([O])c1 + acetyl radical, C[C]=O | 315 |
| C-C | CSCOc1cccc(O[C]=O)c1 + methyl radical, [CH3] | 393 |
| C-H | [CH2]SCOc1cccc(OC(C)=O)c1 + hydrogen atom, [H] | 397 |
| C-H | CS[CH]Oc1cccc(OC(C)=O)c1 + hydrogen atom, [H] | 392 |
| C-H | CSCOc1[c]ccc(OC(C)=O)c1 + hydrogen atom, [H] | 473 |
| C-H | CSCOc1c[c]cc(OC(C)=O)c1 + hydrogen atom, [H] | 473 |
| C-H | CSCOc1cc[c]c(OC(C)=O)c1 + hydrogen atom, [H] | 481 |
| C-H | [CH2]C(=O)Oc1cccc(OCSC)c1 + hydrogen atom, [H] | 412 |
| C-H | CSCOc1[c]c(OC(C)=O)ccc1 + hydrogen atom, [H] | 469 |